Computed positions (Å) and forces (kcal/mol/Å, ±0.2), a distorted molecule. Atoms in the order of the SMILES, hydrogens last

# CS/C(C)=C\Br

Energy above the relaxed shape: 3.6 kcal/mol

C1: at (-1.548, 0.538, 1.371); force (-4.5, -17.4, -21.7)
S2: at (-0.651, 1.365, 0.036); force (2.5, -0.9, -1.7)
C3: at (0.364, 0.040, -0.580); force (14.1, 9.1, -4.1)
C4: at (1.871, 0.227, -0.386); force (-24.2, -20.8, 63.0)
C5: at (-0.091, -1.015, -1.267); force (-16.2, 20.6, 16.1)
Br6: at (-1.902, -1.317, -1.689); force (3.5, -0.1, 1.0)
H7: at (-2.161, -0.268, 0.954); force (1.9, 5.3, 2.9)
H8: at (-0.870, 0.122, 2.086); force (9.7, -2.3, 10.5)
H9: at (-2.186, 1.265, 1.828); force (-6.2, 10.8, 5.4)
H10: at (2.224, 1.150, -0.753); force (5.7, 23.6, -17.4)
H11: at (2.085, 0.280, 0.746); force (-7.2, -4.7, -36.5)
H12: at (2.417, -0.605, -0.789); force (7.0, -5.9, -6.8)
H13: at (0.545, -1.803, -1.552); force (13.9, -17.4, -10.8)